Calculated acidities (gas phase, 298.15 K, ±2 kJ/mol):

O=CC(=O)CCC(=O)Cc1ccccc1:

ion formed: atom; deprotonation enthalpy (kJ/mol)
O=CC(=O)CCC(=O)[CH-]c1ccccc1: C; 1405.5
O=CC(=O)[CH-]CC(=O)Cc1ccccc1: C; 1422.2
O=CC(=O)C[CH-]C(=O)Cc1ccccc1: C; 1445.7

CC(C)(C)c1cccc(C(=O)CS(C)(=O)=O)c1:

CC(C)(C)c1cccc(C(=O)[CH-]S(C)(=O)=O)c1: C; 1409.1
[CH2-]S(=O)(=O)CC(=O)c1cccc(C(C)(C)C)c1: C; 1500.1

NC(S)C(=O)OCCO:

NC([S-])C(=O)OCCO: S; 1392.6
N[C-](S)C(=O)OCCO: C; 1483.5
NC(S)C(=O)OCC[O-]: O; 1540.3

NC(=O)c1cccc(C=O)c1:

[NH-]C(=O)c1cccc(C=O)c1: N; 1451.3